Calculated positions (nm) and forces (kJ/mol/nm, ±9), distorted molecules. Atoms in the order of the SMILES, hydrogens last

C/N=C(/C[N+](=O)[O-])C(=O)O

Energy above the relaxed shape: 22.1 kJ/mol

atom x y z Fx Fy Fz
C1 -0.0120 0.1581 0.1914 475 1459 860
N2 -0.0412 0.0259 0.1446 263 -599 -1644
C3 -0.0225 -0.0045 0.0206 -897 -248 580
C4 -0.0633 -0.1456 -0.0226 1707 1156 1542
N5 0.0539 -0.2153 -0.0830 487 1858 1008
O6 0.1631 -0.1594 -0.0761 -157 -160 -96
O7 0.0315 -0.3213 -0.1305 -184 -2139 -1074
C8 0.0253 0.0887 -0.0887 826 646 1654
O9 0.0950 0.1856 -0.0698 -247 -289 -98
O10 -0.0172 0.0507 -0.2065 -294 -214 -1520
H11 -0.0673 0.1749 0.2862 466 -257 -455
H12 0.0988 0.1680 0.2117 -1174 -101 -208
H13 -0.0417 0.2414 0.1238 320 -681 180
H14 -0.1388 -0.1505 -0.0943 -1244 38 -1018
H15 -0.0880 -0.1992 0.0679 -147 -239 20
H16 0.0229 0.1104 -0.2724 -201 -230 269

CC(=O)C[C@H]1CC[C@H](CC(=O)O)C1

Energy above the relaxed shape: 492.4 kJ/mol

atom x y z Fx Fy Fz
C1 0.0127 -0.0442 0.4637 -1853 3640 -1703
C2 -0.0716 -0.0305 0.3330 9157 -1518 -2661
O3 -0.1813 -0.0211 0.3051 -6824 680 789
C4 0.0255 -0.0409 0.2024 -4429 -5482 -788
C5 -0.0484 -0.0214 0.0609 1584 3445 3953
C6 -0.0803 0.1367 0.0397 -2117 -1782 1838
C7 -0.1094 0.1293 -0.1104 3646 5133 -178
C8 0.0202 0.0470 -0.1584 -1439 3153 -1246
C9 -0.0075 -0.0006 -0.3028 3536 759 2222
C10 0.1194 -0.0636 -0.3576 -7912 -208 -3362
O11 0.2244 -0.0723 -0.3242 10690 842 6973
O12 0.1035 -0.1174 -0.4743 -7043 432 -3191
C13 0.0417 -0.0548 -0.0498 2293 -1381 -1027
H14 -0.0667 -0.0286 0.5304 -475 -658 2060
H15 0.0653 0.0559 0.4641 -91 -1078 37
H16 0.0819 -0.1228 0.4715 332 -1051 52
H17 0.1146 0.0032 0.2142 3267 1717 148
H18 0.0453 -0.1670 0.1966 -81 3086 536
H19 -0.1354 -0.0782 0.0659 -1520 -749 -129
H20 -0.1709 0.1719 0.1169 2371 -754 -2161
H21 0.0163 0.1857 0.0654 -848 137 -393
H22 -0.2000 0.0925 -0.1405 -2178 -1305 -327
H23 -0.1138 0.2561 -0.1591 366 -3645 1071
H24 0.0986 0.1288 -0.1609 -477 -1242 65
H25 -0.0229 0.0850 -0.3619 -561 966 -852
H26 -0.0909 -0.0600 -0.2960 -1677 -1696 -593
H27 0.1762 -0.1602 -0.5051 3406 -1540 -850
H28 0.0169 -0.1563 -0.0890 547 478 268
H29 0.1525 -0.0509 -0.0169 -1667 -383 -553

C=CCOCOCc1ccco1

Energy above the relaxed shape: 38.7 kJ/mol

atom x y z Fx Fy Fz
C1 -0.1576 0.3351 -0.0241 -12 8 5
C2 -0.0362 0.3431 -0.0779 16 3 -10
C3 0.0441 0.2265 -0.1249 -9 -9 14
O4 -0.0268 0.1062 -0.1026 -8 13 4
C5 0.0463 -0.0071 -0.1392 18 -11 -24
O6 0.1590 -0.0281 -0.0586 -9 1 -4
C7 0.1267 -0.0503 0.0787 8 -22 1
C8 0.0465 -0.1731 0.1011 13 10 4
C9 -0.0840 -0.1931 0.1330 -21 -20 1
C10 -0.1033 -0.3349 0.1372 54 87 -13
C11 0.0170 -0.3895 0.1071 -2185 6231 560
O12 0.1096 -0.2927 0.0848 -34 79 3
H13 -0.2066 0.2398 -0.0117 -5 -8 2
H14 -0.2097 0.4241 0.0082 5 -5 -3
H15 0.0119 0.4394 -0.0899 -3 5 -4
H16 0.0661 0.2368 -0.2319 3 4 -3
H17 0.1401 0.2240 -0.0725 6 -3 3
H18 0.0854 0.0022 -0.2407 0 0 12
H19 -0.0236 -0.0905 -0.1319 -1 3 -1
H20 0.0714 0.0347 0.1187 0 13 8
H21 0.2227 -0.0578 0.1293 -10 5 -7
H22 -0.1568 -0.1158 0.1505 -1 3 3
H23 -0.1939 -0.3885 0.1593 -10 -3 6
H24 0.0475 -0.4785 0.0993 2186 -6385 -559

C/N=C(/CC1CCC1)C1CC1

Energy above the relaxed shape: 672.6 kJ/mol

atom x y z Fx Fy Fz
C1 0.2724 0.0617 -0.1367 198 -594 1384
N2 0.1459 -0.0079 -0.0757 1099 1800 -932
C3 0.0588 0.0649 -0.0144 2804 2721 -976
C4 -0.0622 0.0071 0.0234 -4243 -3575 -639
C5 -0.1052 -0.1412 -0.0191 13876 4485 -5014
C6 -0.2095 -0.1984 0.0299 -9286 -7911 2077
C7 -0.1308 -0.3453 0.0461 1410 2540 -1888
C8 0.0062 -0.2622 0.0417 -11929 5697 8596
C9 0.0733 0.2267 0.0218 8016 -6756 -5314
C10 -0.0186 0.3235 -0.0364 -289 -3822 4022
C11 0.0043 0.2950 0.1108 -7643 9 3700
H12 0.3497 0.0753 -0.0499 -1347 129 -1446
H13 0.2458 0.1636 -0.1858 628 -1897 664
H14 0.3248 -0.0158 -0.2046 -1208 1467 726
H15 -0.1530 0.0584 -0.0028 -187 1212 -424
H16 -0.0731 -0.0022 0.1252 111 191 2729
H17 -0.0712 -0.1525 -0.1300 -1467 165 1462
H18 -0.3081 -0.2042 -0.0336 1628 110 903
H19 -0.2452 -0.1777 0.1268 -1 909 1315
H20 -0.1289 -0.3885 -0.0525 -636 -706 -241
H21 -0.1399 -0.4158 0.1245 -635 -481 687
H22 0.0844 -0.2817 0.0014 8861 -2626 -5055
H23 0.0265 -0.2194 0.1592 -244 -1200 -2961
H24 0.1873 0.2384 0.0145 -1735 492 -17
H25 0.0195 0.3993 -0.0742 3578 6677 -2818
H26 -0.0897 0.2894 -0.0971 -3289 -1594 -1291
H27 0.0366 0.3645 0.1818 572 868 589
H28 -0.0843 0.2264 0.1447 1355 1689 166